## Isomers, calculated (gas phase, 298.15 K)

### C14H24F2N4O2S (±0.3 kcal/mol)

{"isomer": "N#C[C@]1(S(=O)(=O)N[C@@H]2CC[C@H](CN)CC2)CNC[C@@H](C(F)F)C1", "relative_enthalpy_kcal_per_mol": 0.0}
{"isomer": "N#C[C@]1(S(=O)(=O)N[C@@H]2CC[C@@H](CN)CC2)CNC[C@@H](C(F)F)C1", "relative_enthalpy_kcal_per_mol": 3.0}
{"isomer": "N#C[C@]1(S(=O)(=O)N[C@@H]2CC[C@H](CN)CC2)CNC[C@H](C(F)F)C1", "relative_enthalpy_kcal_per_mol": 3.0}
{"isomer": "N#C[C@]1(S(=O)(=O)N[C@@H]2CC[C@@H](CN)CC2)CNC[C@H](C(F)F)C1", "relative_enthalpy_kcal_per_mol": 5.8}

### C7H12N6 (±0.6 kcal/mol)

{"isomer": "C(=N\\c1nn[nH]n1)/[C@H]1CCCNC1", "relative_enthalpy_kcal_per_mol": 0.0}
{"isomer": "C1CCC(/N=N/c2nnn[nH]2)CC1", "relative_enthalpy_kcal_per_mol": 12.5}
{"isomer": "c1nnncc1NCN1CCCN1", "relative_enthalpy_kcal_per_mol": 32.7}

### C7H11NO (±0.19 kcal/mol)

{"isomer": "CC(=O)N/C=C\\C1CC1", "relative_enthalpy_kcal_per_mol": 0.0}
{"isomer": "CC(=O)N/C=C/C1CC1", "relative_enthalpy_kcal_per_mol": 0.9}